Heats of reaction (calculated, isolated molecules, 298.15 K, machine-learned potential, ±0.8 kcal/mol)

reaction,type,heat of reaction (kcal/mol),Gibbs energy of reaction (kcal/mol)
COc1ccc2ccc(F)nc2c1 + ClCl = COc1cc2nc(F)ccc2cc1Cl + Cl,chlorination of the aromatic ring,-27.0,-26.5